Bonds broken and formed, calculated (isolated molecules, 298.15 K, bond dissociation enthalpies in kJ/mol, machine-learned potential, ±2 kJ/mol)

NC(=O)CSCC1CC1 + Cl -> NC(=O)CSC(Cl)C1CC1 + [H][H]: ΔH 68.3 kJ/mol
  broken: C-H in NC(=O)CSCC1CC1 391.0, Cl-H in Cl 431.1
  formed: C-Cl in NC(=O)CSC(Cl)C1CC1 318.4, H-H in [H][H] 435.4

NC(=O)CSCF + CCl -> CSCF + NC(=O)CCl: ΔH 0.6 kJ/mol
  broken: S-C in NC(=O)CSCF 296.3, C-Cl in CCl 349.7
  formed: S-C in CSCF 309.7, C-Cl in NC(=O)CCl 335.7